**Enthalpies of isomers, calculated (gas phase, 298.15 K)**

C8H12O3 (±0.9 kJ/mol):

isomer: ΔH relative to the lowest isomer listed (kJ/mol)
- O=C[C@H]1CCC[C@H](C(=O)O)C1: 0
- O=C[C@H]1CCC[C@@H](C(=O)O)C1: 0

C5H12SSi (±0.7 kJ/mol):

- [SiH3][C@H]1CC[C@H](S)C1: 0
- [SiH3][C@H]1CC[C@@H](S)C1: 0

C15H17FO (±3 kJ/mol):

- CC(=O)C[C@H]1CCC=C[C@@H]1c1ccc(F)cc1: 0
- CC(=O)C[C@H]1C=CCC[C@@H]1c1ccc(F)cc1: 2
- C=C[C@H](OC/C=C/c1ccc(F)cc1)C(=C)C: 183
- C=C(CO/C=C\c1ccc(F)cc1)C1CCC1: 196
- C=C(CO/C=C\C1CCC1)c1ccc(F)cc1: 203
- C=C[C@@H](C[C@@H](C=C)[C@@H]1CO1)c1ccc(F)cc1: 217